Bonds broken and formed (calculated, gas phase, 298.15 K, bond dissociation enthalpies in kcal/mol, ±0.4 kcal/mol)

CS(=O)(=O)CSCCl + hydrogen ([H][H]) → CS(=O)(=O)CS + chloromethane (CCl); broken S-C in CS(=O)(=O)CSCCl 73.9, H-H in hydrogen ([H][H]) 104.1; formed S-H in CS(=O)(=O)CS 89.1, C-H in chloromethane (CCl) 99.1; ΔH 178.0 - 188.2 = -10.2 kcal/mol

CSCCl + hydrogen bromide (Br) → CSC(Cl)Br + hydrogen ([H][H]); broken C-H in CSCCl 92.6, Br-H in hydrogen bromide (Br) 87.2; formed C-Br in CSC(Cl)Br 58.6, H-H in hydrogen ([H][H]) 104.1; ΔH 179.8 - 162.7 = 17.1 kcal/mol

CSCF + methane (C) → ethane (CC) + FCS; broken C-S in CSCF 74.0, C-H in methane (C) 104.7; formed C-C in ethane (CC) 90.0, S-H in FCS 86.9; ΔH 178.7 - 176.9 = 1.8 kcal/mol

CSCS(C)(=O)=O + hydrogen ([H][H]) → methane (C) + CS(=O)(=O)CS; broken C-S in CSCS(C)(=O)=O 76.6, H-H in hydrogen ([H][H]) 104.1; formed C-H in methane (C) 104.7, S-H in CS(=O)(=O)CS 89.1; ΔH 180.7 - 193.8 = -13.1 kcal/mol

CSCS(C)=O + hydrogen bromide (Br) → CS(=O)CSCBr + hydrogen ([H][H]); broken C-H in CSCS(C)=O 95.0, Br-H in hydrogen bromide (Br) 87.2; formed C-Br in CS(=O)CSCBr 63.6, H-H in hydrogen ([H][H]) 104.1; ΔH 182.2 - 167.7 = 14.5 kcal/mol